Calculated positions (pm), relaxed molecules. Atoms in no particular order

atom,x (pm),y (pm),z (pm)
H1,280.5,177.4,-110.3
C2,-215.6,124.2,154.8
H3,375.3,138.5,35.7
C4,312.2,98.0,-42.9
C5,-173.2,72.4,19.2
H6,50.7,88.9,-156.7
O7,-112.9,-46.7,29.9
H8,364.9,19.1,-96.4
H9,-103.1,-294.3,-38.8
C10,-45.1,-94.0,-88.3
C11,-271.2,21.3,242.1
O12,97.9,144.7,101.3
S13,167.7,29.5,38.5
O14,-187.4,133.2,-83.4
N15,-316.6,-59.1,311.4
C16,-12.2,-239.0,-61.2
H17,35.0,-283.1,-148.8
H18,55.4,-247.9,23.6
H19,-287.4,204.4,140.3
C20,77.8,-8.0,-114.7
H21,-124.9,164.9,200.1
H22,-113.2,-84.3,-172.9
H23,145.6,-60.4,-182.3

Bonds of each atom but hydrogen, with their lengths:
C2: C5 151.2, C11 145.9, H19 108.6, H21 109.2
C4: H1 108.9, H3 108.6, H8 108.9, S13 179.4
C5: C2 151.2, O7 133.9, O14 120.1
O7: C5 133.9, C10 144.2
C10: O7 144.2, C16 151.1, C20 152.3, H22 109.0
C11: C2 145.9, N15 115.4
O12: S13 148.6
S13: C4 179.4, O12 148.6, C20 181.5
O14: C5 120.1
N15: C11 115.4
C16: H9 108.7, C10 151.1, H17 108.8, H18 108.8
C20: H6 109.0, C10 152.3, S13 181.5, H23 109.1

Double bonds: C5=O14, O12=S13
Triple bond: C11#N15

C10 [C@H]: H22, C20, O7 anticlockwise seen from C16

SMILES: C[C@H](C[S@@](C)=O)OC(=O)CC#N

Atoms in the order of the SMILES: C16, C10, C20, S13, C4, O12, O7, C5, O14, C2, C11, N15

atom,x (pm),y (pm),z (pm)
C1,-133.2,-153.4,-190.1
H2,-138.0,-253.4,-236.2
H3,73.0,-141.8,-143.4
O4,-211.3,-66.8,-220.6
H5,197.4,209.2,190.3
C6,-140.9,10.2,73.7
N7,-224.3,17.6,153.3
H8,-43.7,81.0,-97.1
C9,102.3,187.3,142.0
C10,-22.1,-133.8,-90.2
H11,23.6,176.5,215.8
O12,145.2,-69.1,158.2
H13,-24.1,-214.1,-16.5
H14,78.9,263.5,68.3
S15,126.8,33.3,60.2
C16,-31.5,2.6,-22.4
O17,222.0,50.9,-45.3

Bonds of each atom but hydrogen, with their lengths:
C1: H2 110.2, O4 120.5, C10 150.7
O4: C1 120.5
C6: N7 115.5, C16 145.8
N7: C6 115.5
C9: H5 108.9, H11 108.4, H14 108.6, S15 176.1
C10: C1 150.7, H3 109.3, H13 109.0, C16 152.6
O12: S15 142.9
S15: C9 176.1, O12 142.9, C16 181.2, O17 143.2
C16: C6 145.8, H8 109.0, C10 152.6, S15 181.2
O17: S15 143.2

Double bonds: C1=O4, O12=S15, S15=O17
Triple bond: C6#N7

C16 [C@H]: H8, C6, C10 anticlockwise seen from S15

SMILES: CS(=O)(=O)[C@H](C#N)CC=O

Atoms in the order of the SMILES: C9, S15, O12, O17, C16, C6, N7, C10, C1, O4

atom,x (pm),y (pm),z (pm)
Cl1,-278.8,-346.0,276.6
C2,123.9,115.0,11.6
C3,-193.6,-234.9,174.8
C4,21.1,40.8,-74.7
H5,-346.8,-85.8,186.6
C6,-250.2,-111.6,145.9
H7,174.9,41.9,74.1
H8,-27.5,-367.4,147.0
H9,289.1,120.6,-127.4
C10,-1.8,-181.1,42.0
C11,175.1,291.0,-157.7
H12,69.3,182.6,77.3
N13,125.2,367.0,-229.3
C14,-181.4,-22.7,64.0
H15,-224.8,73.1,39.9
C16,-69.6,-270.7,123.5
O17,-73.2,126.6,-132.9
H18,33.3,-72.7,-229.8
H19,-27.4,194.3,-184.0
H20,94.5,-208.2,1.1
C21,231.1,190.5,-67.5
O22,96.0,-26.0,-173.8
C23,-57.1,-56.9,11.3
H24,298.9,240.7,1.3

Bonds of each atom but hydrogen, with their lengths:
Cl1: C3 173.1
C2: C4 153.4, H7 108.9, H12 108.9, C21 153.1
C3: Cl1 173.1, C6 138.7, C16 138.9
C4: C2 153.4, O17 140.1, O22 141.0, C23 151.8
C6: C3 138.7, H5 108.0, C14 139.1
C10: C16 138.8, H20 108.1, C23 139.4
C11: N13 115.7, C21 146.2
N13: C11 115.7
C14: C6 139.1, H15 107.9, C23 139.3
C16: C3 138.9, H8 108.1, C10 138.8
O17: C4 140.1, H19 96.4
C21: C2 153.1, H9 108.8, C11 146.2, H24 108.9
O22: C4 141.0, H18 96.2
C23: C4 151.8, C10 139.4, C14 139.3

Triple bond: C11#N13
Aromatic bonds: C3:C6, C3:C16, C6:C14, C10:C16, C10:C23, C14:C23

SMILES: N#CCCC(O)(O)c1ccc(Cl)cc1

Atoms in the order of the SMILES: N13, C11, C21, C2, C4, O17, O22, C23, C10, C16, C3, Cl1, C6, C14